**Electron affinities of radicals, calculated (isolated molecules, 298.15 K, ±0.5 kcal/mol)**

{"radical": "C=CC1[CH]C(=O)N(NC(C)=O)C1", "anion": "C=CC1[CH-]C(=O)N(NC(C)=O)C1", "electron_affinity_kcal_per_mol": 49.7}
{"radical": "C=CC1CC(=O)N([N]C(C)=O)C1", "anion": "C=CC1CC(=O)N([N-]C(C)=O)C1", "electron_affinity_kcal_per_mol": 60.1}
{"radical": "[CH2]C(=O)NN1CC(C=C)CC1=O", "anion": "C=CC1CC(=O)N(NC([CH2-])=O)C1", "electron_affinity_kcal_per_mol": 46.7}